# Conformers, calculated (gas phase, atoms numbered as in the SMILES, hydrogens last, machine-learned potential, ±0.4 kJ/mol)

## CS[C@H]1CCN(C#N)C(=O)C1

conformer: shape; energy above the lowest (kJ/mol)
1: C1-S2-C3-C4 175°; 0.00
2: C1-S2-C3-C4 -59°; 2.62
3: C1-S2-C3-C4 166°; 8.71
4: C1-S2-C3-C4 -72°; 9.61
5: C1-S2-C3-C4 -180°; 9.97

## CO[C@]1(Cl)CS[C@H]([Si](C)(C)C)N[C@@]1(F)Sc1ncccc1NN

conformer: shape | energy above the lowest (kJ/mol)
1: C1-O2-C3-Cl4 72°; S6-C7-Si8-C9 167°; N12-C13-S15-C16 -28°; C13-S15-C16-N17 113°; C20-C21-N22-N23 -19°; O2 on C3 axial; Cl4 on C3 equatorial; Si8 on C7 equatorial; F14 on C13 equatorial; S15 on C13 axial | 0.00
2: C1-O2-C3-Cl4 -62°; S6-C7-Si8-C9 48°; N12-C13-S15-C16 -70°; C13-S15-C16-N17 57°; C20-C21-N22-N23 -25°; hydrogen bond N12-H···N17 2.08 Å | 28.19

## CO[C@]1(Cl)CS[C@@H]([Si](C)(C)C)N[C@@]1(F)Sc1ncccc1NN

1: C1-O2-C3-Cl4 67°; S6-C7-Si8-C9 -67°; N12-C13-S15-C16 -71°; C13-S15-C16-N17 74°; C20-C21-N22-N23 -25°; O2 on C3 equatorial; Cl4 on C3 axial; Si8 on C7 equatorial; F14 on C13 axial; S15 on C13 equatorial; hydrogen bond N12-H···N17 2.13 Å | 0.00
2: C1-O2-C3-Cl4 68°; S6-C7-Si8-C9 178°; N12-C13-S15-C16 -71°; C13-S15-C16-N17 70°; C20-C21-N22-N23 -25°; O2 on C3 equatorial; Cl4 on C3 axial; Si8 on C7 equatorial; F14 on C13 axial; S15 on C13 equatorial; hydrogen bond N12-H···N17 2.10 Å | 0.02
3: C1-O2-C3-Cl4 68°; S6-C7-Si8-C9 176°; N12-C13-S15-C16 -72°; C13-S15-C16-N17 72°; C20-C21-N22-N23 22°; O2 on C3 equatorial; Cl4 on C3 axial; Si8 on C7 equatorial; F14 on C13 axial; S15 on C13 equatorial; hydrogen bond N12-H···N17 2.13 Å | 7.34
4: C1-O2-C3-Cl4 -56°; S6-C7-Si8-C9 177°; N12-C13-S15-C16 -73°; C13-S15-C16-N17 62°; C20-C21-N22-N23 -25°; O2 on C3 equatorial; Cl4 on C3 axial; Si8 on C7 equatorial; F14 on C13 axial; S15 on C13 equatorial; hydrogen bond N12-H···N17 2.05 Å | 10.74

## C#CCCCC(=O)OC

1: C2-C3-C4-C5 -61°; C3-C4-C5-C6 -69°; C4-C5-C6-O7 -10°; C5-C6-O8-C9 178° | 0.00
2: C2-C3-C4-C5 62°; C3-C4-C5-C6 179°; C4-C5-C6-O7 0°; C5-C6-O8-C9 179° | 2.87
3: C2-C3-C4-C5 177°; C3-C4-C5-C6 68°; C4-C5-C6-O7 10°; C5-C6-O8-C9 -178° | 3.58
4: C2-C3-C4-C5 179°; C3-C4-C5-C6 63°; C4-C5-C6-O7 -99°; C5-C6-O8-C9 -177° | 6.77
5: C2-C3-C4-C5 65°; C3-C4-C5-C6 66°; C4-C5-C6-O7 -106°; C5-C6-O8-C9 -178° | 7.08

## C=C[C@H](OC)OC(=O)Cc1ccc(OC)cc1

1: C1-C2-C3-O4 -6°; C2-C3-O4-C5 173°; C2-C3-O6-C7 -135°; C3-O6-C7-O8 11°; O6-C7-C9-C10 80° | 0.00
2: C1-C2-C3-O4 -137°; C2-C3-O4-C5 172°; C2-C3-O6-C7 -98°; C3-O6-C7-O8 5°; O6-C7-C9-C10 71° | 0.18
3: C1-C2-C3-O4 -130°; C2-C3-O4-C5 172°; C2-C3-O6-C7 -137°; C3-O6-C7-O8 -5°; O6-C7-C9-C10 -85° | 3.46
4: C1-C2-C3-O4 -136°; C2-C3-O4-C5 172°; C2-C3-O6-C7 -85°; C3-O6-C7-O8 -4°; O6-C7-C9-C10 -76° | 3.55
5: C1-C2-C3-O4 -127°; C2-C3-O4-C5 173°; C2-C3-O6-C7 -132°; C3-O6-C7-O8 -4°; O6-C7-C9-C10 -80° | 3.58

## O/C=C/C=C\c1cccs1

1: H11-O1-C2-C3 -1°; C2-C3-C4-C5 175°; C4-C5-C6-C7 -36° | 0.00
2: H11-O1-C2-C3 -179°; C2-C3-C4-C5 175°; C4-C5-C6-C7 -33° | 4.64
3: H11-O1-C2-C3 2°; C2-C3-C4-C5 58°; C4-C5-C6-C7 179° | 14.01
4: H11-O1-C2-C3 0°; C2-C3-C4-C5 -42°; C4-C5-C6-C7 -28° | 19.36